**Calculated enthalpies of homolysis (isolated molecules, 298.15 K, some bonds left out, from a machine-learned potential, ±2 kJ/mol)**

O=C(Nc1cnc2ccccc2c1)Nc1ccccn1:

| bond | radicals formed | enthalpy of homolysis (kJ/mol) |
| --- | --- | --- |
| C-H | O=C(Nc1cnc2ccccc2c1)Nc1cc[c]cn1 + [H] | 482.1 |
| C-H | O=C(Nc1cnc2[c]cccc2c1)Nc1ccccn1 + [H] | 479.8 |
| C-H | O=C(Nc1[c]c2ccccc2nc1)Nc1ccccn1 + [H] | 477.0 |
| C-H | O=C(Nc1cnc2ccccc2c1)Nc1[c]cccn1 + [H] | 476.1 |
| C-H | O=C(Nc1cnc2ccc[c]c2c1)Nc1ccccn1 + [H] | 473.4 |
| C-H | O=C(Nc1cnc2cc[c]cc2c1)Nc1ccccn1 + [H] | 472.0 |
| C-H | O=C(Nc1cnc2c[c]ccc2c1)Nc1ccccn1 + [H] | 472.0 |
| C-H | O=C(Nc1cnc2ccccc2c1)Nc1c[c]ccn1 + [H] | 471.0 |
| C-N | [NH]C(=O)Nc1ccccn1 + [c]1cnc2ccccc2c1 | 460.3 |
| C-N | [NH]C(=O)Nc1cnc2ccccc2c1 + [c]1ccccn1 | 457.4 |
| C-H | O=C(Nc1cnc2ccccc2c1)Nc1ccc[c]n1 + [H] | 456.1 |
| C-H | O=C(Nc1[c]nc2ccccc2c1)Nc1ccccn1 + [H] | 439.5 |
| N-H | O=C([N]c1ccccn1)Nc1cnc2ccccc2c1 + [H] | 432.4 |
| N-H | O=C([N]c1cnc2ccccc2c1)Nc1ccccn1 + [H] | 395.9 |
| C-N | O=[C]Nc1cnc2ccccc2c1 + [NH]c1ccccn1 | 375.6 |
| C-N | O=[C]Nc1ccccn1 + [NH]c1cnc2ccccc2c1 | 355.4 |

O=C(CS)OCOc1ccccc1:

| bond | radicals formed | enthalpy of homolysis (kJ/mol) |
| --- | --- | --- |
| C-H | O=C(CS)OCOc1cc[c]cc1 + [H] | 476.0 |
| C-H | O=C(CS)OCOc1[c]cccc1 + [H] | 474.3 |
| C-H | O=C(CS)OCOc1c[c]ccc1 + [H] | 472.1 |
| C-O | [O]COC(=O)CS + [c]1ccccc1 | 418.5 |
| C-H | O=C(CS)O[CH]Oc1ccccc1 + [H] | 417.4 |
| C-O | O=[C]CS + [O]COc1ccccc1 | 404.2 |
| C-O | [O]C(=O)CS + [CH2]Oc1ccccc1 | 377.5 |
| S-H | O=C(C[S])OCOc1ccccc1 + [H] | 368.8 |
| C-C | O=[C]OCOc1ccccc1 + [CH2]S | 356.7 |
| C-H | O=C([CH]S)OCOc1ccccc1 + [H] | 352.1 |
| C-O | [CH2]OC(=O)CS + [O]c1ccccc1 | 291.0 |
| C-S | [CH2]C(=O)OCOc1ccccc1 + [SH] | 290.3 |

CCC(=O)Oc1ccccc1:

| bond | radicals formed | enthalpy of homolysis (kJ/mol) |
| --- | --- | --- |
| C-H | CCC(=O)Oc1[c]cccc1 + [H] | 475.6 |
| C-H | CCC(=O)Oc1cc[c]cc1 + [H] | 474.4 |
| C-H | CCC(=O)Oc1c[c]ccc1 + [H] | 472.3 |
| C-H | [CH2]CC(=O)Oc1ccccc1 + [H] | 426.3 |
| C-O | CCC([O])=O + [c]1ccccc1 | 419.7 |
| C-H | C[CH]C(=O)Oc1ccccc1 + [H] | 391.3 |
| C-C | [CH3] + [CH2]C(=O)Oc1ccccc1 | 362.9 |
| C-O | CC[C]=O + [O]c1ccccc1 | 319.3 |

CC(C)(N)CCl:

| bond | radicals formed | enthalpy of homolysis (kJ/mol) |
| --- | --- | --- |
| C-H | [CH2]C(C)(N)CCl + [H] | 428.7 |
| N-H | CC(C)([NH])CCl + [H] | 425.0 |
| C-H | CC(C)(N)[CH]Cl + [H] | 410.8 |
| C-Cl | [CH2]C(C)(C)N + [Cl] | 359.3 |
| C-N | C[C](C)CCl + [NH2] | 353.2 |
| C-C | C[C](C)N + [CH2]Cl | 343.7 |
| C-C | [CH3] + C[C](N)CCl | 334.5 |

CC(C)(C)c1ccc(C(=O)Oc2cccc3c2CCCC3)c(Br)c1:

| bond | radicals formed | enthalpy of homolysis (kJ/mol) |
| --- | --- | --- |
| C-H | CC(C)(C)c1ccc(C(=O)Oc2[c]ccc3c2CCCC3)c(Br)c1 + [H] | 479.3 |
| C-H | CC(C)(C)c1c[c]c(C(=O)Oc2cccc3c2CCCC3)c(Br)c1 + [H] | 473.2 |
| C-H | CC(C)(C)c1ccc(C(=O)Oc2c[c]cc3c2CCCC3)c(Br)c1 + [H] | 472.6 |
| C-H | CC(C)(C)c1ccc(C(=O)Oc2cc[c]c3c2CCCC3)c(Br)c1 + [H] | 472.1 |
| C-H | CC(C)(C)c1[c]c(Br)c(C(=O)Oc2cccc3c2CCCC3)cc1 + [H] | 469.8 |
| C-H | CC(C)(C)c1[c]cc(C(=O)Oc2cccc3c2CCCC3)c(Br)c1 + [H] | 469.3 |
| C-C | CC(C)(C)c1cc[c]c(Br)c1 + O=[C]Oc1cccc2c1CCCC2 | 435.5 |
| C-C | C[C](C)C + O=C(Oc1cccc2c1CCCC2)c1cc[c]cc1Br | 416.2 |
| C-O | CC(C)(C)c1ccc(C([O])=O)c(Br)c1 + [c]1cccc2c1CCCC2 | 415.8 |
| C-H | CC(C)(C)c1ccc(C(=O)Oc2cccc3c2CC[CH]C3)c(Br)c1 + [H] | 413.2 |
| C-H | CC(C)(C)c1ccc(C(=O)Oc2cccc3c2C[CH]CC3)c(Br)c1 + [H] | 412.8 |
| C-H | CC(C)(C)c1ccc(C(=O)Oc2cccc3c2[CH]CCC3)c(Br)c1 + [H] | 363.1 |
| C-H | CC(C)(C)c1ccc(C(=O)Oc2cccc3c2CCC[CH]3)c(Br)c1 + [H] | 359.6 |
| C-Br | CC(C)(C)c1c[c]c(C(=O)Oc2cccc3c2CCCC3)cc1 + [Br] | 326.7 |
| C-C | [CH3] + C[C](C)c1ccc(C(=O)Oc2cccc3c2CCCC3)c(Br)c1 | 314.8 |
| C-O | CC(C)(C)c1ccc([C]=O)c(Br)c1 + [O]c1cccc2c1CCCC2 | 303.0 |

C=Cc1ccc(CCl)o1:

| bond | radicals formed | enthalpy of homolysis (kJ/mol) |
| --- | --- | --- |
| C-C | [CH]=C + ClCc1cc[c]o1 | 529.3 |
| C-H | C=Cc1[c]cc(CCl)o1 + [H] | 502.6 |
| C-H | C=Cc1c[c]c(CCl)o1 + [H] | 502.5 |
| C-H | [CH]=Cc1ccc(CCl)o1 + [H] | 472.5 |
| C-C | C=Cc1cc[c]o1 + [CH2]Cl | 456.5 |
| C-H | C=[C]c1ccc(CCl)o1 + [H] | 436.4 |
| C-H | C=Cc1ccc([CH]Cl)o1 + [H] | 346.0 |
| C-Cl | [CH2]c1ccc(C=C)o1 + [Cl] | 272.1 |

N#CCC=CC(=O)CCc1ccccc1:

| bond | radicals formed | enthalpy of homolysis (kJ/mol) |
| --- | --- | --- |
| C-H | N#CCC=CC(=O)CCc1cc[c]cc1 + [H] | 472.7 |
| C-H | N#CCC=CC(=O)CCc1c[c]ccc1 + [H] | 471.0 |
| C-H | N#CCC=CC(=O)CCc1[c]cccc1 + [H] | 470.9 |
| C-H | N#CC[C]=CC(=O)CCc1ccccc1 + [H] | 460.6 |
| C-H | N#CCC=[C]C(=O)CCc1ccccc1 + [H] | 449.8 |
| C-C | [CH2]CC(=O)C=CCC#N + [c]1ccccc1 | 429.3 |
| C-C | [C]#N + [CH2]C=CC(=O)CCc1ccccc1 | 429.1 |
| C-C | [CH]=CCC#N + O=[C]CCc1ccccc1 | 406.3 |
| C-C | [CH2]C#N + [CH]=CC(=O)CCc1ccccc1 | 393.0 |
| C-H | N#CCC=CC(=O)C[CH]c1ccccc1 + [H] | 383.2 |
| C-H | N#CCC=CC(=O)[CH]Cc1ccccc1 + [H] | 379.1 |
| C-C | N#CCC=C[C]=O + [CH2]Cc1ccccc1 | 357.3 |
| C-H | N#C[CH]C=CC(=O)CCc1ccccc1 + [H] | 332.4 |
| C-C | [CH2]C(=O)C=CCC#N + [CH2]c1ccccc1 | 299.4 |

CSc1cccc(C(N)=O)c1N:

| bond | radicals formed | enthalpy of homolysis (kJ/mol) |
| --- | --- | --- |
| C-H | CSc1c[c]cc(C(N)=O)c1N + [H] | 476.5 |
| C-H | CSc1[c]ccc(C(N)=O)c1N + [H] | 472.3 |
| N-H | CSc1cccc(C([NH])=O)c1N + [H] | 459.7 |
| C-H | CSc1cc[c]c(C(N)=O)c1N + [H] | 459.5 |
| C-N | CSc1[c]c(C(N)=O)ccc1 + [NH2] | 448.9 |
| C-C | CSc1ccc[c]c1N + N[C]=O | 434.2 |
| C-N | CSc1cccc([C]=O)c1N + [NH2] | 406.9 |
| C-H | [CH2]Sc1cccc(C(N)=O)c1N + [H] | 397.5 |
| N-H | CSc1cccc(C(N)=O)c1[NH] + [H] | 382.3 |
| C-S | C[S] + NC(=O)c1ccc[c]c1N | 371.5 |
| C-S | [CH3] + NC(=O)c1cccc([S])c1N | 262.0 |